Isomers, calculated (isolated molecules, 298.15 K):

**C5H7FO2S (±0.19 kcal/mol)**

isomer: enthalpy above the lowest of these (kcal/mol)
- C[S@](=O)/C=C/C(=O)CF: 0.0
- C[S@](=O)/C=C\C(=O)CF: 1.9

**C14H18N2O (±0.7 kcal/mol)**

- CC(=O)Nc1c[nH]c2cc(C(C)(C)C)ccc12: 0.0
- O=C(N[C@]12CCC[C@H]1CCN2)c1ccccc1: 6.2
- O=C(Nc1ccccc1)[C@H]1C[C@H]2CCN[C@H]2C1: 9.6
- CCOCC(C)(C)c1ncnc2ccccc12: 25.8

**C11H15NO2S (±0.7 kcal/mol)**

- COC(=O)c1[nH]cc2c1CCCCSC2: 0.0
- O=C(O[C@H]1CCCCCN1)c1cccs1: 2.2
- O=S(=O)(Nc1ccccc1)C1CCCC1: 6.9
- CN1C[C@H](S(C)(=O)=O)Cc2ccccc21: 11.7
- O=C(Cc1ccsn1)[C@H]1CCCCOC1: 22.4